Electron affinities of radicals, calculated (isolated molecules, 298.15 K, from a machine-learned potential, ±0.5 kcal/mol):

radical: anion; electron affinity (kcal/mol)
CO[CH]C(=O)C=CCSC: CO[CH-]C(=O)C=CCSC; 40.6
COCC=CC(=O)[CH]C1CC1: COCC=CC(=O)[CH-]C1CC1; 42.0
CO[CH]C(=O)C=CCC=O: CO[CH-]C(=O)C=CCC=O; 43.6
CO[CH]C(=O)C=CCCl: CO[CH-]C(=O)C=CCCl; 44.8
CO[CH]C(=O)C=CCC(F)(F)F: CO[CH-]C(=O)C=CCC(F)(F)F; 45.9
COCC=CC(=O)[CH]C(C)(C)C: COCC=CC(=O)[CH-]C(C)(C)C; 46.9
CO[CH]C(=O)C=CCCO: CO[CH-]C(=O)C=CCCO; 48.3
CO[CH]C(=O)C=CC[N+](=O)[O-]: CO[CH-]C(=O)C=CC[N+](=O)[O-]; 50.5
COCC=CC(=O)[CH]Cl: COCC=CC(=O)[CH-]Cl; 50.5
COCC=CC(=O)[CH]Cc1ccccc1: COCC=CC(=O)[CH-]Cc1ccccc1; 51.5
CO[CH]C(=O)C=CCC(N)=O: CO[CH-]C(=O)C=CCC(N)=O; 52.3
COCC=CC(=O)[CH]Br: COCC=CC(=O)[CH-]Br; 54.0
COCC(=O)C=CCC[O]: COCC(=O)C=CCC[O-]; 55.4
COCC(=O)C=C[CH]C(N)=O: COCC(=O)C=C[CH-]C(N)=O; 59.0
COCC(=O)C=C[CH]C=O: COCC(=O)C=C[CH-]C=O; 63.3
COCC(=O)C=CCC([NH])=O: COCC(=O)C=CCC([NH-])=O; 77.2